Bond lengths and angles, calculated (gas phase, atoms numbered as in the SMILES, hydrogens last)

CC(=O)[C@]12CC[C@]1(/C(=N/O)C(C)C)[C@H](N(C)CC(C)(C)C)SC2

{"bond": "C1-C2", "length_angstrom": 1.513}
{"bond": "C2=O3", "length_angstrom": 1.213}
{"bond": "C2-C4", "length_angstrom": 1.564}
{"bond": "C4-C5", "length_angstrom": 1.565}
{"bond": "C5-C6", "length_angstrom": 1.557}
{"bond": "C6-C7", "length_angstrom": 1.572}
{"bond": "C7-C8", "length_angstrom": 1.534}
{"bond": "C8=N9", "length_angstrom": 1.276}
{"bond": "N9-O10", "length_angstrom": 1.411}
{"bond": "C8-C11", "length_angstrom": 1.520}
{"bond": "C11-C12", "length_angstrom": 1.531}
{"bond": "C11-C13", "length_angstrom": 1.531}
{"bond": "C7-C14", "length_angstrom": 1.534}
{"bond": "C14-N15", "length_angstrom": 1.460}
{"bond": "N15-C16", "length_angstrom": 1.457}
{"bond": "N15-C17", "length_angstrom": 1.470}
{"bond": "C17-C18", "length_angstrom": 1.543}
{"bond": "C18-C19", "length_angstrom": 1.525}
{"bond": "C18-C20", "length_angstrom": 1.532}
{"bond": "C18-C21", "length_angstrom": 1.531}
{"bond": "C14-S22", "length_angstrom": 1.858}
{"bond": "S22-C23", "length_angstrom": 1.856}
{"bond": "C7-C4", "length_angstrom": 1.547}
{"bond": "C23-C4", "length_angstrom": 1.518}

{"angle": "C1-C2-O3", "value_degrees": 117.7}
{"angle": "C1-C2-C4", "value_degrees": 121.1}
{"angle": "O3-C2-C4", "value_degrees": 120.5}
{"angle": "C2-C4-C5", "value_degrees": 105.0}
{"angle": "C2-C4-C7", "value_degrees": 113.8}
{"angle": "C2-C4-C23", "value_degrees": 110.0}
{"angle": "C5-C4-C7", "value_degrees": 86.5}
{"angle": "C5-C4-C23", "value_degrees": 133.5}
{"angle": "C7-C4-C23", "value_degrees": 105.7}
{"angle": "C4-C5-C6", "value_degrees": 87.0}
{"angle": "C5-C6-C7", "value_degrees": 86.0}
{"angle": "C6-C7-C8", "value_degrees": 103.1}
{"angle": "C6-C7-C14", "value_degrees": 137.0}
{"angle": "C6-C7-C4", "value_degrees": 87.1}

CC(=O)[C@]12CC[C@]1(/C(=N\O)C(C)C)[C@@H](N(C)CC(C)(C)C)SC2

{"bond": "C1-C2", "length_angstrom": 1.515}
{"bond": "C2=O3", "length_angstrom": 1.210}
{"bond": "C2-C4", "length_angstrom": 1.549}
{"bond": "C4-C5", "length_angstrom": 1.573}
{"bond": "C5-C6", "length_angstrom": 1.560}
{"bond": "C6-C7", "length_angstrom": 1.581}
{"bond": "C7-C8", "length_angstrom": 1.543}
{"bond": "C8=N9", "length_angstrom": 1.285}
{"bond": "N9-O10", "length_angstrom": 1.393}
{"bond": "C8-C11", "length_angstrom": 1.527}
{"bond": "C11-C12", "length_angstrom": 1.530}
{"bond": "C11-C13", "length_angstrom": 1.527}
{"bond": "C7-C14", "length_angstrom": 1.531}
{"bond": "C14-N15", "length_angstrom": 1.444}
{"bond": "N15-C16", "length_angstrom": 1.464}
{"bond": "N15-C17", "length_angstrom": 1.469}
{"bond": "C17-C18", "length_angstrom": 1.540}
{"bond": "C18-C19", "length_angstrom": 1.525}
{"bond": "C18-C20", "length_angstrom": 1.530}
{"bond": "C18-C21", "length_angstrom": 1.531}
{"bond": "C14-S22", "length_angstrom": 1.909}
{"bond": "S22-C23", "length_angstrom": 1.847}
{"bond": "C7-C4", "length_angstrom": 1.534}
{"bond": "C23-C4", "length_angstrom": 1.524}

{"angle": "C1-C2-O3", "value_degrees": 119.7}
{"angle": "C1-C2-C4", "value_degrees": 114.4}
{"angle": "O3-C2-C4", "value_degrees": 125.7}
{"angle": "C2-C4-C5", "value_degrees": 100.8}
{"angle": "C2-C4-C7", "value_degrees": 114.6}
{"angle": "C2-C4-C23", "value_degrees": 105.7}
{"angle": "C5-C4-C7", "value_degrees": 88.0}
{"angle": "C5-C4-C23", "value_degrees": 138.9}
{"angle": "C7-C4-C23", "value_degrees": 108.2}
{"angle": "C4-C5-C6", "value_degrees": 86.0}
{"angle": "C5-C6-C7", "value_degrees": 86.8}
{"angle": "C6-C7-C8", "value_degrees": 102.0}
{"angle": "C6-C7-C14", "value_degrees": 130.5}
{"angle": "C6-C7-C4", "value_degrees": 86.6}

OC[C@H]1Cc2cccnc2C[C@@H]1CO

{"bond": "O1-C2", "length_angstrom": 1.414}
{"bond": "C2-C3", "length_angstrom": 1.526}
{"bond": "C3-C4", "length_angstrom": 1.525}
{"bond": "C4-C5", "length_angstrom": 1.505}
{"bond": "C5:C6", "length_angstrom": 1.393}
{"bond": "C6:C7", "length_angstrom": 1.385}
{"bond": "C7:C8", "length_angstrom": 1.390}
{"bond": "C8:N9", "length_angstrom": 1.332}
{"bond": "N9:C10", "length_angstrom": 1.340}
{"bond": "C10-C11", "length_angstrom": 1.505}
{"bond": "C11-C12", "length_angstrom": 1.526}
{"bond": "C12-C13", "length_angstrom": 1.517}
{"bond": "C13-O14", "length_angstrom": 1.429}
{"bond": "C12-C3", "length_angstrom": 1.534}
{"bond": "C10:C5", "length_angstrom": 1.397}

{"angle": "O1-C2-C3", "value_degrees": 112.9}
{"angle": "C2-C3-C4", "value_degrees": 110.2}
{"angle": "C2-C3-C12", "value_degrees": 114.5}
{"angle": "C4-C3-C12", "value_degrees": 108.7}
{"angle": "C3-C4-C5", "value_degrees": 113.3}
{"angle": "C4-C5-C6", "value_degrees": 121.0}
{"angle": "C4-C5-C10", "value_degrees": 121.4}
{"angle": "C6-C5-C10", "value_degrees": 117.5}
{"angle": "C5-C6-C7", "value_degrees": 119.8}
{"angle": "C6-C7-C8", "value_degrees": 118.1}
{"angle": "C7-C8-N9", "value_degrees": 123.3}
{"angle": "C8-N9-C10", "value_degrees": 118.1}
{"angle": "N9-C10-C11", "value_degrees": 115.6}
{"angle": "N9-C10-C5", "value_degrees": 123.1}

CS[C@H]1C[C@H]1/C=C/Oc1ccccc1

{"bond": "C1-S2", "length_angstrom": 1.802}
{"bond": "S2-C3", "length_angstrom": 1.770}
{"bond": "C3-C4", "length_angstrom": 1.500}
{"bond": "C4-C5", "length_angstrom": 1.508}
{"bond": "C5-C6", "length_angstrom": 1.471}
{"bond": "C6=C7", "length_angstrom": 1.330}
{"bond": "C7-O8", "length_angstrom": 1.373}
{"bond": "O8-C9", "length_angstrom": 1.371}
{"bond": "C9:C10", "length_angstrom": 1.392}
{"bond": "C10:C11", "length_angstrom": 1.386}
{"bond": "C11:C12", "length_angstrom": 1.393}
{"bond": "C12:C13", "length_angstrom": 1.388}
{"bond": "C13:C14", "length_angstrom": 1.393}
{"bond": "C5-C3", "length_angstrom": 1.520}
{"bond": "C14:C9", "length_angstrom": 1.390}

{"angle": "C1-S2-C3", "value_degrees": 99.3}
{"angle": "S2-C3-C4", "value_degrees": 117.7}
{"angle": "S2-C3-C5", "value_degrees": 121.2}
{"angle": "C4-C3-C5", "value_degrees": 59.9}
{"angle": "C3-C4-C5", "value_degrees": 60.7}
{"angle": "C4-C5-C6", "value_degrees": 119.9}
{"angle": "C4-C5-C3", "value_degrees": 59.4}
{"angle": "C6-C5-C3", "value_degrees": 121.3}
{"angle": "C5-C6-C7", "value_degrees": 122.3}
{"angle": "C6-C7-O8", "value_degrees": 121.0}
{"angle": "C7-O8-C9", "value_degrees": 116.9}
{"angle": "O8-C9-C10", "value_degrees": 116.3}
{"angle": "O8-C9-C14", "value_degrees": 123.0}
{"angle": "C10-C9-C14", "value_degrees": 120.7}